# Geometry (computed, gas phase, Å, at the energy minimum)

16
C4H7NO3S
C -0.2739 -1.0800 0.3448
C -0.9669 1.9987 0.7087
H 1.4187 0.9062 -1.9649
O 1.9302 0.6249 -0.0333
H 0.0967 2.2197 0.7600
H -0.3754 -0.7237 -1.7781
H 0.0163 -0.5825 1.2644
O 0.7617 -2.9427 1.2428
S -1.3868 1.1593 -0.8331
H -1.5247 2.9315 0.6939
H -1.2728 1.4191 1.5752
O 1.1829 -2.4825 -0.8346
C -0.1605 -0.1804 -0.8593
C 1.1865 0.4866 -0.9742
H -1.2752 -1.4894 0.4488
N 0.6430 -2.2649 0.2390

Structure: CS[C@@H](C=O)C[N+](=O)[O-]